Calculated enthalpies of isomers (gas phase, 298.15 K)

C10H12O (±0.9 kJ/mol):

isomer: ΔH relative to the lowest isomer listed (kJ/mol)
- C=C/C=C(/C(=C)C)C(=O)C=C: 0.0
- C=C/C=C(\C(=C)C)C(=O)C=C: 2.3

C10H15NO (±0.9 kJ/mol):

- C=C/C=C(/CC=C)C(=O)N(C)C: 0.0
- C=C/C=C(\CC=C)C(=O)N(C)C: 4.4

C8H13NO (±0.8 kJ/mol):

- C=CC/C=C/CNC(C)=O: 0.0
- C=CC/C=C\CNC(C)=O: 4.7

C18H29N3O2S (±1.4 kJ/mol):

- O=C(N[C@]12CC[C@H]1CCN2)N[C@@]12CCC[C@H]1[C@@H]1OCCC[C@H]1CS2: 0.0
- O=C(N[C@]12CC[C@H]1CCN2)N[C@@]12CCC[C@H]1[C@@H]1OCCC[C@@H]1CS2: 19.3
- O=C(N[C@]12CC[C@@H]1CCN2)N[C@]12CCC[C@@H]1[C@H]1OCCC[C@@H]1CS2: 93.4

C12H17N3S (±1.1 kJ/mol):

- C[C@H](c1cnccn1)[C@]12CCN[C@H]1CSC2: 0.0
- C[C@H](c1cnccn1)[C@@]12CCN[C@@H]1CSC2: 4.2
- C[C@H](c1cnccn1)[C@@]12CCN[C@H]1CSC2: 45.2
- C[C@H](c1cnccn1)[C@]12CCN[C@@H]1CSC2: 46.2

C9H10O4 (±1 kJ/mol):

- C#CC[C@H]1C(=O)OC[C@@H]1CC(=O)O: 0.0
- C#CC[C@H]1C(=O)OC[C@H]1CC(=O)O: 2.0

C12H9NO (±3 kJ/mol):

- O=Cc1ccc(-c2ccncc2)cc1: 0.0
- N#Cc1ccc2cc(C3CC3)oc2c1: 94.1
- C#Cc1ccc2ccc(CO)cc2n1: 145.3
- Oc1cc[nH]c1C#Cc1ccccc1: 153.0
- C#Cc1ccc2ccc(OC)cc2n1: 166.2
- N#Cc1ccc([C@H]2C=C2[C@H]2CO2)cc1: 347.2

C14H14N6O3S (±1.4 kJ/mol):

- C#C[C@H]1CCC[C@H](C(=O)Nc2cnsn2)[C@H]1C(=O)Nc1ncon1: 0.0
- C#C[C@H]1CCC[C@@H](C(=O)Nc2cnsn2)[C@@H]1C(=O)Nc1ncon1: 4.4
- C#C[C@H]1CCC[C@H](C(=O)Nc2cnsn2)[C@@H]1C(=O)Nc1ncon1: 15.8
- C#C[C@H]1CCC[C@@H](C(=O)Nc2cnsn2)[C@H]1C(=O)Nc1ncon1: 27.0